Conformers (computed, isolated molecules, atoms numbered as in the SMILES, hydrogens last, ±0.4 kJ/mol):

**CO[C@@H]1CCC=C[C@@H]1Br**

conformer,shape,energy above the lowest (kJ/mol)
1,C1-O2-C3-C4 -175°,0.0
2,C1-O2-C3-C4 -73°,5.4
3,C1-O2-C3-C4 -84°,10.4
4,C1-O2-C3-C4 22°,15.4
5,C1-O2-C3-C4 76°,28.7

**CO[C@@H]1CCC=C[C@H]1Br**

conformer,shape,energy above the lowest (kJ/mol)
1,C1-O2-C3-C4 -157°,0.0
2,C1-O2-C3-C4 -87°,3.4
3,C1-O2-C3-C4 -154°,7.5
4,C1-O2-C3-C4 71°,12.5
5,C1-O2-C3-C4 63°,21.4

**CO[C@@H]1CCC=C[C@@H]1C**

conformer,shape,energy above the lowest (kJ/mol)
1,C1-O2-C3-C4 -169°,0.0
2,C1-O2-C3-C4 -69°,1.5
3,C1-O2-C3-C4 -77°,1.6
4,C1-O2-C3-C4 58°,22.1

**CO[C@@H]1CCC=C[C@@H]1C#N**

conformer,shape,energy above the lowest (kJ/mol)
1,C1-O2-C3-C4 -74°,0.0
2,C1-O2-C3-C4 -75°,1.6
3,C1-O2-C3-C4 33°,8.5
4,C1-O2-C3-C4 79°,20.2

**CO[C@@H]1CCC=C[C@@H]1CC(C)=O**

conformer,shape,energy above the lowest (kJ/mol)
1,C1-O2-C3-C4 -150°; C7-C8-C9-C10 163°; C8-C9-C10-C11 136°,0.0
2,C1-O2-C3-C4 -71°; C7-C8-C9-C10 180°; C8-C9-C10-C11 156°,3.0
3,C1-O2-C3-C4 -168°; C7-C8-C9-C10 69°; C8-C9-C10-C11 -168°,4.2
4,C1-O2-C3-C4 -80°; C7-C8-C9-C10 67°; C8-C9-C10-C11 -172°,5.9
5,C1-O2-C3-C4 -69°; C7-C8-C9-C10 69°; C8-C9-C10-C11 -167°,6.9

**CO[C@@H]1CCC=C[C@H]1CC(C)=O**

conformer,shape,energy above the lowest (kJ/mol)
1,C1-O2-C3-C4 -89°; C7-C8-C9-C10 178°; C8-C9-C10-C11 70°,0.0
2,C1-O2-C3-C4 -77°; C7-C8-C9-C10 -71°; C8-C9-C10-C11 178°,3.2
3,C1-O2-C3-C4 -158°; C7-C8-C9-C10 -163°; C8-C9-C10-C11 -167°,5.3
4,C1-O2-C3-C4 -75°; C7-C8-C9-C10 -162°; C8-C9-C10-C11 -123°,6.5
5,C1-O2-C3-C4 -88°; C7-C8-C9-C10 63°; C8-C9-C10-C11 -99°,7.0